# Enthalpies of isomers of C14H17FO2 (computed, gas phase, 298.15 K, from a machine-learned potential, ±1.1 kJ/mol)

| isomer | relative enthalpy (kJ/mol) |
| --- | --- |
| COC(=O)[C@@H]1CC[C@@H](c2ccc(F)cc2)CC1 | 0 |
| COC(=O)[C@@H]1CC[C@H](c2ccc(F)cc2)CC1 | 1 |